Reaction energies, computed (isolated molecules, 298.15 K, ±1.8 to 4 kJ/mol)

reaction	ΔH (kJ/mol)	ΔG (kJ/mol)	log10 K
O=CC=C=CF + hydrogen ([H][H]) ⇌ O=CC=CCF	-189	-151	26.5
O=CC=C=CF + methanol (CO) ⇌ COC(O)C=C=CF	-36	16	-2.8
O=CC=C=Cc1ccc([N+](=O)[O-])cc1 + nitric acid (O[N+](=O)[O-]) ⇌ O=CC=C=Cc1ccc([N+](=O)[O-])c([N+](=O)[O-])c1 + water (O)	-77	-70	12.2
O=CC=C=Cc1ccc([N+](=O)[O-])cc1 + methane (C) ⇌ C=C=CC=O + Cc1ccc([N+](=O)[O-])cc1	22	10	-1.8
O=[N+]([O-])C=C=CCc1ccccc1 + methane (C) ⇌ CC=C=C[N+](=O)[O-] + toluene (Cc1ccccc1)	14	-1	0.1
O=[N+]([O-])C=C=CCc1ccccc1 + 1,3-butadiene (C=CC=C) ⇌ O=[N+]([O-])C1CC=CCC1=CCc1ccccc1	-226	-162	28.3
O=[N+]([O-])c1ccc(C=C=CCO)cc1 + 1,3-butadiene (C=CC=C) ⇌ O=[N+]([O-])c1ccc(C2CC=CCC2=CCO)cc1	-197	-133	23.2
O=[N+]([O-])c1ccc(C=C=CCO)cc1 + bromine (BrBr) ⇌ O=[N+]([O-])c1ccc(C=C(Br)C(Br)CO)cc1	-155	-102	17.9
OB(O)C=C=CBr + hydrogen chloride (Cl) ⇌ OB(O)C=C=CCl + hydrogen bromide (Br)	10	10	-1.8
OB(O)C=C=CBr + hydrogen bromide (Br) ⇌ OB(O)CC(Br)=CBr	-107	-60	10.5
OB(O)C=C=CC1CC1 + water (O) ⇌ OB(O)C(O)C=CC1CC1	-64	-16	2.8
OB(O)C=C=CC1CC1 + chlorine (ClCl) ⇌ OB(O)C=C=CC1(Cl)CC1 + hydrogen chloride (Cl)	-121	-118	20.6